## Computed conformers (isolated molecules, atoms numbered as in the SMILES, hydrogens last, ±0.004 eV)

### N#CC[C@H](O)CC1CC1

{"conformer": "1", "shape": "C2-C3-C4-O5 -174°; C3-C4-O5-H13 -167°; C3-C4-C6-C7 179°; C4-C6-C7-C8 -87°", "energy_above_the_lowest_ev": 0.000}
{"conformer": "2", "shape": "C2-C3-C4-O5 68°; C3-C4-O5-H13 -164°; C3-C4-C6-C7 -180°; C4-C6-C7-C8 -88°", "energy_above_the_lowest_ev": 0.022}
{"conformer": "3", "shape": "C2-C3-C4-O5 67°; C3-C4-O5-H13 -71°; C3-C4-C6-C7 -57°; C4-C6-C7-C8 -76°", "energy_above_the_lowest_ev": 0.023}
{"conformer": "4", "shape": "C2-C3-C4-O5 -58°; C3-C4-O5-H13 63°; C3-C4-C6-C7 -64°; C4-C6-C7-C8 -78°", "energy_above_the_lowest_ev": 0.026}
{"conformer": "5", "shape": "C2-C3-C4-O5 -176°; C3-C4-O5-H13 176°; C3-C4-C6-C7 178°; C4-C6-C7-C8 147°", "energy_above_the_lowest_ev": 0.029}

### N#CC[C@H](O)CCO

{"conformer": "1", "shape": "C2-C3-C4-O5 -173°; C3-C4-O5-H12 -165°; C3-C4-C6-C7 -170°; C4-C6-C7-O8 -60°; C6-C7-O8-H17 175°; hydrogen bond O5-H···O8 1.94 Å", "energy_above_the_lowest_ev": 0.000}
{"conformer": "2", "shape": "C2-C3-C4-O5 -179°; C3-C4-O5-H12 -82°; C3-C4-C6-C7 50°; C4-C6-C7-O8 54°; C6-C7-O8-H17 179°; hydrogen bond O5-H···O8 1.98 Å", "energy_above_the_lowest_ev": 0.034}
{"conformer": "3", "shape": "C2-C3-C4-O5 -59°; C3-C4-O5-H12 64°; C3-C4-C6-C7 178°; C4-C6-C7-O8 -76°; C6-C7-O8-H17 51°; hydrogen bond O8-H···O5 2.02 Å", "energy_above_the_lowest_ev": 0.045}
{"conformer": "4", "shape": "C2-C3-C4-O5 71°; C3-C4-O5-H12 -165°; C3-C4-C6-C7 -169°; C4-C6-C7-O8 -61°; C6-C7-O8-H17 177°; hydrogen bond O5-H···O8 1.94 Å", "energy_above_the_lowest_ev": 0.054}
{"conformer": "5", "shape": "C2-C3-C4-O5 62°; C3-C4-O5-H12 -63°; C3-C4-C6-C7 -174°; C4-C6-C7-O8 -69°; C6-C7-O8-H17 53°; hydrogen bond O8-H···O5 2.08 Å", "energy_above_the_lowest_ev": 0.078}

### N#CC[C@H](O)CCl

{"conformer": "1", "shape": "C2-C3-C4-O5 -174°; C3-C4-O5-H11 -77°; C3-C4-C6-Cl7 65°", "energy_above_the_lowest_ev": 0.000}
{"conformer": "2", "shape": "C2-C3-C4-O5 -177°; C3-C4-O5-H11 -175°; C3-C4-C6-Cl7 178°", "energy_above_the_lowest_ev": 0.005}
{"conformer": "3", "shape": "C2-C3-C4-O5 59°; C3-C4-O5-H11 -57°; C3-C4-C6-Cl7 -63°", "energy_above_the_lowest_ev": 0.024}
{"conformer": "4", "shape": "C2-C3-C4-O5 -59°; C3-C4-O5-H11 63°; C3-C4-C6-Cl7 -64°", "energy_above_the_lowest_ev": 0.036}
{"conformer": "5", "shape": "C2-C3-C4-O5 68°; C3-C4-O5-H11 -173°; C3-C4-C6-Cl7 -179°", "energy_above_the_lowest_ev": 0.038}

### N#CC[C@H](O)COS(=O)(=O)O

{"conformer": "1", "shape": "C2-C3-C4-O5 58°; C3-C4-O5-H15 -90°; C3-C4-C6-O7 42°; C4-C6-O7-S8 95°; C6-O7-S8-O9 -41°; hydrogen bond O5-H···O9 1.87 Å; hydrogen bond O11-H···N1 1.87 Å", "energy_above_the_lowest_ev": 0.000}
{"conformer": "2", "shape": "C2-C3-C4-O5 56°; C3-C4-O5-H15 -77°; C3-C4-C6-O7 68°; C4-C6-O7-S8 -119°; C6-O7-S8-O9 -95°; hydrogen bond O11-H···N1 1.89 Å", "energy_above_the_lowest_ev": 0.040}
{"conformer": "3", "shape": "C2-C3-C4-O5 73°; C3-C4-O5-H15 -84°; C3-C4-C6-O7 80°; C4-C6-O7-S8 -153°; C6-O7-S8-O9 -172°; hydrogen bond O11-H···N1 2.04 Å", "energy_above_the_lowest_ev": 0.107}
{"conformer": "4", "shape": "C2-C3-C4-O5 -168°; C3-C4-O5-H15 -65°; C3-C4-C6-O7 -64°; C4-C6-O7-S8 118°; C6-O7-S8-O9 -39°; hydrogen bond O11-H···N1 1.90 Å", "energy_above_the_lowest_ev": 0.136}
{"conformer": "5", "shape": "C2-C3-C4-O5 -59°; C3-C4-O5-H15 -74°; C3-C4-C6-O7 -175°; C4-C6-O7-S8 -79°; C6-O7-S8-O9 -153°; hydrogen bond O11-H···O5 1.83 Å", "energy_above_the_lowest_ev": 0.144}

### NC(=O)C[C@H](O)CBr

{"conformer": "1", "shape": "H9-N1-C2-O3 -178°; N1-C2-C4-C5 -152°; C2-C4-C5-O6 -63°; C4-C5-O6-H14 52°; C4-C5-C7-Br8 -67°; hydrogen bond O6-H···O3 1.92 Å", "energy_above_the_lowest_ev": 0.000}
{"conformer": "2", "shape": "H9-N1-C2-O3 -7°; N1-C2-C4-C5 -63°; C2-C4-C5-O6 70°; C4-C5-O6-H14 -176°; C4-C5-C7-Br8 -179°; hydrogen bond N1-H···O6 2.13 Å", "energy_above_the_lowest_ev": 0.041}
{"conformer": "3", "shape": "H9-N1-C2-O3 0°; N1-C2-C4-C5 42°; C2-C4-C5-O6 -71°; C4-C5-O6-H14 -176°; C4-C5-C7-Br8 179°; hydrogen bond N1-H···O6 2.05 Å", "energy_above_the_lowest_ev": 0.047}
{"conformer": "4", "shape": "H9-N1-C2-O3 -3°; N1-C2-C4-C5 -177°; C2-C4-C5-O6 -168°; C4-C5-O6-H14 -75°; C4-C5-C7-Br8 65°", "energy_above_the_lowest_ev": 0.081}
{"conformer": "5", "shape": "H9-N1-C2-O3 173°; N1-C2-C4-C5 178°; C2-C4-C5-O6 -169°; C4-C5-O6-H14 -175°; C4-C5-C7-Br8 178°", "energy_above_the_lowest_ev": 0.091}

### NC(=O)C[C@H](O)CC(=O)OO

{"conformer": "1", "shape": "H12-N1-C2-O3 6°; N1-C2-C4-C5 118°; C2-C4-C5-O6 63°; C4-C5-O6-H17 -36°; C4-C5-C7-C8 -59°; hydrogen bond O6-H···O3 1.96 Å; hydrogen bond O11-H···O9 1.84 Å", "energy_above_the_lowest_ev": 0.000}
{"conformer": "2", "shape": "H12-N1-C2-O3 173°; N1-C2-C4-C5 -163°; C2-C4-C5-O6 -62°; C4-C5-O6-H17 57°; C4-C5-C7-C8 65°; hydrogen bond O6-H···O3 1.97 Å; hydrogen bond O11-H···O9 1.84 Å", "energy_above_the_lowest_ev": 0.047}
{"conformer": "3", "shape": "H12-N1-C2-O3 5°; N1-C2-C4-C5 177°; C2-C4-C5-O6 -169°; C4-C5-O6-H17 176°; C4-C5-C7-C8 -179°; hydrogen bond O6-H···O9 2.10 Å; hydrogen bond O11-H···O9 1.84 Å", "energy_above_the_lowest_ev": 0.084}
{"conformer": "4", "shape": "H12-N1-C2-O3 -166°; N1-C2-C4-C5 -76°; C2-C4-C5-O6 54°; C4-C5-O6-H17 -90°; C4-C5-C7-C8 61°; hydrogen bond O6-H···O9 2.00 Å; hydrogen bond O11-H···O3 1.92 Å", "energy_above_the_lowest_ev": 0.101}
{"conformer": "5", "shape": "H12-N1-C2-O3 176°; N1-C2-C4-C5 -158°; C2-C4-C5-O6 -60°; C4-C5-O6-H17 52°; C4-C5-C7-C8 56°; hydrogen bond O6-H···O3 1.86 Å; hydrogen bond O11-H···O6 1.79 Å", "energy_above_the_lowest_ev": 0.109}